Bond strengths (computed, gas phase, 298.15 K, ±0.5 kcal/mol)

**CC(=O)OC1CCN(C#N)CC1**

| bond | radicals formed | bond dissociation enthalpy (kcal/mol) |
| --- | --- | --- |
| C-O | CC([O])=O + N#CN1CC[CH]CC1 | 90.2 |
| C-C | methyl radical ([CH3]) + N#CN1CCC(O[C]=O)CC1 | 94.5 |
| C-H | CC(=O)OC1C[CH]N(C#N)CC1 + hydrogen atom ([H]) | 94.8 |
| C-H | [CH2]C(=O)OC1CCN(C#N)CC1 + hydrogen atom ([H]) | 98.5 |
| C-H | CC(=O)O[C]1CCN(C#N)CC1 + hydrogen atom ([H]) | 99.8 |
| C-O | acetyl radical (C[C]=O) + N#CN1CCC([O])CC1 | 101.3 |
| C-H | CC(=O)OC1[CH]CN(C#N)CC1 + hydrogen atom ([H]) | 101.5 |
| C-N | CC(=O)OC1CC[N]CC1 + [C]#N | 110.9 |

**NCc1ccc(S)nc1**

| bond | radicals formed | bond dissociation enthalpy (kcal/mol) |
| --- | --- | --- |
| C-N | amino radical ([NH2]) + [CH2]c1ccc(S)nc1 | 73.0 |
| C-H | N[CH]c1ccc(S)nc1 + hydrogen atom ([H]) | 80.2 |
| C-S | NCc1cc[c]nc1 + sulfanyl radical ([SH]) | 85.1 |
| S-H | NCc1ccc([S])nc1 + hydrogen atom ([H]) | 85.6 |
| C-C | [CH2]N + Sc1cc[c]cn1 | 97.0 |
| N-H | [NH]Cc1ccc(S)nc1 + hydrogen atom ([H]) | 100.4 |
| C-H | NCc1[c]nc(S)cc1 + hydrogen atom ([H]) | 107.6 |
| C-H | NCc1[c]cc(S)nc1 + hydrogen atom ([H]) | 112.5 |
| C-H | NCc1c[c]c(S)nc1 + hydrogen atom ([H]) | 113.2 |

**CC(C)N1CC(C(N)=O)CC1=O**

| bond | radicals formed | bond dissociation enthalpy (kcal/mol) |
| --- | --- | --- |
| C-C | methyl radical ([CH3]) + C[CH]N1CC(C(N)=O)CC1=O | 83.2 |
| C-C | CC(C)N1C[CH]CC1=O + N[C]=O | 84.8 |
| C-H | CC(C)N1C[C](C(N)=O)CC1=O + hydrogen atom ([H]) | 90.7 |
| C-H | CC(C)N1[CH]C(C(N)=O)CC1=O + hydrogen atom ([H]) | 92.1 |
| C-N | isopropyl radical (C[CH]C) + NC(=O)C1C[N]C(=O)C1 | 93.8 |
| C-H | C[C](C)N1CC(C(N)=O)CC1=O + hydrogen atom ([H]) | 94.9 |
| C-H | CC(C)N1CC(C(N)=O)[CH]C1=O + hydrogen atom ([H]) | 95.4 |
| C-N | CC(C)N1CC([C]=O)CC1=O + amino radical ([NH2]) | 99.4 |
| C-H | [CH2]C(C)N1CC(C(N)=O)CC1=O + hydrogen atom ([H]) | 101.9 |
| N-H | CC(C)N1CC(C([NH])=O)CC1=O + hydrogen atom ([H]) | 112.6 |

**CC(=O)Oc1nc([N+](=O)[O-])c[nH]1**

| bond | radicals formed | bond dissociation enthalpy (kcal/mol) |
| --- | --- | --- |
| C-O | acetyl radical (C[C]=O) + [O]c1nc([N+](=O)[O-])c[nH]1 | 68.7 |
| C-N | CC(=O)Oc1n[c]c[nH]1 + O=[N+][O-] | 76.3 |
| N-H | CC(=O)OC1=NC([N+](=O)[O-])=C[N]1 + hydrogen atom ([H]) | 97.8 |
| C-C | methyl radical ([CH3]) + O=[C]Oc1nc([N+](=O)[O-])c[nH]1 | 98.1 |
| C-H | [CH2]C(=O)Oc1nc([N+](=O)[O-])c[nH]1 + hydrogen atom ([H]) | 98.2 |
| C-O | CC([O])=O + O=[N+]([O-])c1c[nH][c]n1 | 107.2 |
| C-H | CC(=O)Oc1nc([N+](=O)[O-])[c][nH]1 + hydrogen atom ([H]) | 123.0 |